Calculated bond strengths (isolated molecules, 298.15 K, machine-learned potential, ±1.9 kJ/mol)

Oc1cscc1O

bond: radicals formed, bond dissociation enthalpy (kJ/mol)
C-O: [OH] + Oc1[c]csc1, 470.7
O-H: [O]c1cscc1O + [H], 325.8
C-H: Oc1[c]scc1O + [H], 496.7

CN(C)CNC(=O)C(N)C#N

C-N: [CH3] + C[N]CNC(=O)C(N)C#N, 335.0
C-N: C[N]C + [CH2]NC(=O)C(N)C#N, 318.2
C-N: [CH2]N(C)C + N#CC(N)C([NH])=O, 391.4
C-N: CN(C)C[NH] + N#CC(N)[C]=O, 423.4
C-C: CN(C)CN[C]=O + N#C[CH]N, 291.3
C-N: CN(C)CNC(=O)[CH]C#N + [NH2], 314.8
C-C: CN(C)CNC(=O)[CH]N + [C]#N, 416.5
C-H: [CH2]N(C)CNC(=O)C(N)C#N + [H], 392.9
C-H: CN(C)[CH]NC(=O)C(N)C#N + [H], 387.0
N-H: CN(C)C[N]C(=O)C(N)C#N + [H], 454.4
C-H: CN(C)CNC(=O)[C](N)C#N + [H], 340.1
N-H: CN(C)CNC(=O)C([NH])C#N + [H], 428.3

CCc1cc(F)n[nH]1

C-C: [CH3] + [CH2]c1cc(F)n[nH]1, 325.0
C-C: [CH2]C + Fc1c[c][nH]n1, 461.2
C-F: CCc1c[c]n[nH]1 + [F], 542.2
C-H: [CH2]Cc1cc(F)n[nH]1 + [H], 424.3
C-H: C[CH]c1cc(F)n[nH]1 + [H], 365.6
C-H: CCc1[c]c(F)n[nH]1 + [H], 510.6
N-H: CCC1=CC(F)=N[N]1 + [H], 428.7